# Computed electron affinities of radicals (gas phase, 298.15 K, ±0.02 eV)

radical: anion, electron affinity (eV)
CCC[N]CC1CC1: CCC[N-]CC1CC1, 0.904